Bond lengths and angles, computed (isolated molecules, atoms numbered as in the SMILES, hydrogens last):

O=C(O)CN(C(=O)O)C(F)(F)F:

bond: length (Å)
- O1=C2: 1.198
- C2-O3: 1.343
- C2-C4: 1.513
- C4-N5: 1.445
- N5-C6: 1.380
- C6=O7: 1.204
- C6-O8: 1.338
- N5-C9: 1.422
- C9-F10: 1.331
- C9-F11: 1.332
- C9-F12: 1.325

angle: value (degrees)
- O1-C2-O3: 124.4
- O1-C2-C4: 125.4
- O3-C2-C4: 110.2
- C2-C4-N5: 112.2
- C4-N5-C6: 116.9
- C4-N5-C9: 120.4
- C6-N5-C9: 121.7
- N5-C6-O7: 123.4
- N5-C6-O8: 112.0
- O7-C6-O8: 124.6
- N5-C9-F10: 111.8
- N5-C9-F11: 108.7
- N5-C9-F12: 113.3
- F10-C9-F11: 107.6

O=C(O)C/C=C\c1cccc([N+](=O)[O-])c1:

bond: length (Å)
- O1=C2: 1.204
- C2-O3: 1.346
- C2-C4: 1.508
- C4-C5: 1.504
- C5=C6: 1.339
- C6-C7: 1.472
- C7:C8: 1.400
- C8:C9: 1.391
- C9:C10: 1.388
- C10:C11: 1.386
- C11-N12: 1.470
- N12=O13: 1.222
- N12-O14: 1.222
- C11:C15: 1.383
- C15:C7: 1.397

angle: value (degrees)
- O1-C2-O3: 122.8
- O1-C2-C4: 125.6
- O3-C2-C4: 111.6
- C2-C4-C5: 110.2
- C4-C5-C6: 126.4
- C5-C6-C7: 127.7
- C6-C7-C8: 123.0
- C6-C7-C15: 118.2
- C8-C7-C15: 118.7
- C7-C8-C9: 120.7
- C8-C9-C10: 120.7
- C9-C10-C11: 117.8
- C10-C11-N12: 118.8
- C10-C11-C15: 122.7

COc1ccc(C[C@](O)(C#N)SC)cc1:

bond: length (Å)
- C1-O2: 1.415
- O2-C3: 1.357
- C3:C4: 1.391
- C4:C5: 1.396
- C5:C6: 1.390
- C6-C7: 1.502
- C7-C8: 1.544
- C8-O9: 1.406
- C8-C10: 1.472
- C10#N11: 1.156
- C8-S12: 1.825
- S12-C13: 1.802
- C6:C14: 1.400
- C14:C15: 1.382
- C15:C3: 1.397

angle: value (degrees)
- C1-O2-C3: 116.9
- O2-C3-C4: 124.5
- O2-C3-C15: 115.8
- C4-C3-C15: 119.7
- C3-C4-C5: 119.3
- C4-C5-C6: 121.6
- C5-C6-C7: 120.7
- C5-C6-C14: 118.1
- C7-C6-C14: 121.2
- C6-C7-C8: 112.5
- C7-C8-O9: 112.0
- C7-C8-C10: 109.0
- C7-C8-S12: 108.9
- O9-C8-C10: 106.2

C/C(O)=C/Cl:

bond: length (Å)
- C1-C2: 1.487
- C2-O3: 1.353
- C2=C4: 1.335
- C4-Cl5: 1.732

angle: value (degrees)
- C1-C2-O3: 112.9
- C1-C2-C4: 123.5
- O3-C2-C4: 123.6
- C2-C4-Cl5: 120.5